**Tautomeric equilibria (calculated, gas phase, 298.15 K, from a machine-learned potential, ±0.4 kcal/mol)**

| tautomer A | tautomer B | ΔH (A to B) (kcal/mol) | ΔG (A to B) (kcal/mol) |
| --- | --- | --- | --- |
| C=CC(F)OC(C)=O | C=CC(F)OC(=C)O | 25.2 | 25.9 |
| C=CC(OC(C)=O)SC | C=CC(OC(=C)O)SC | 26.2 | 26.9 |